## Reaction enthalpies from bond strengths (computed, isolated molecules, 298.15 K, bond dissociation enthalpies in kcal/mol, ±0.5 kcal/mol)

CC#CCP(=O)(O)O + BrBr (bromine) → CC#CBr + O=P(O)(O)CBr: ΔH 6.8 kcal/mol
  broken: C-C in CC#CCP(=O)(O)O 123.4, Br-Br in BrBr (bromine) 46.0
  formed: C-Br in CC#CBr 95.5, C-Br in O=P(O)(O)CBr 67.1